Enthalpies of isomers, calculated (gas phase, 298.15 K)

C9H12 (±0.19 kcal/mol)

isomer,ΔH relative to the lowest isomer listed (kcal/mol)
C#CC[C@@H]1C[C@H]1/C=C\C,0.3
C#CC[C@@H]1C[C@H]1/C=C/C,0.0
C#CC[C@@H]1C[C@@H]1/C=C\C,1.3
C#CC[C@@H]1C[C@@H]1/C=C/C,0.3

C8H19NSi (±0.2 kcal/mol)

isomer,ΔH relative to the lowest isomer listed (kcal/mol)
CC/C(C[Si](C)(C)C)=N/C,0.0
CC/C(C[Si](C)(C)C)=N\C,1.0

C9H13N3O3S (±0.3 kcal/mol)

isomer,ΔH relative to the lowest isomer listed (kcal/mol)
ON[C@@]12O[C@@H]1CCC[C@H]2[C@H](O)c1ncsn1,0.1
ON[C@@]12O[C@@H]1CCC[C@H]2[C@@H](O)c1ncsn1,0.0
ON[C@@]12O[C@H]1CCC[C@H]2[C@@H](O)c1ncsn1,42.3

C10H14N6O2Si (±0.8 kcal/mol)

isomer,ΔH relative to the lowest isomer listed (kcal/mol)
C[Si](C)(CO[C@@H]1CCc2nncnc21)c1nnno1,74.0
C[Si](C)(CNC(=O)c1ccncn1)Nc1cnno1,0.0

C7H9F3N2O3 (±0.7 kcal/mol)

isomer,ΔH relative to the lowest isomer listed (kcal/mol)
OCCc1[nH]cc(NO)c1OC(F)(F)F,52.6
CN(C)[C@@H]1C(=O)NC(=O)[C@H]1OC(F)(F)F,0.0

C7H9NO2 (±0.2 kcal/mol)

isomer,ΔH relative to the lowest isomer listed (kcal/mol)
CC#C/C(C[C@@H]1CO1)=N\O,0.0
CC#C/C(C[C@@H]1CO1)=N/O,0.9

C9H16ClNO (±0.2 kcal/mol)

isomer,ΔH relative to the lowest isomer listed (kcal/mol)
CO/C(CCCl)=N/CC1CCC1,0.0
CO/C(CCCl)=N\CC1CCC1,3.5

C9H14BNO4 (±0.7 kcal/mol)

isomer,ΔH relative to the lowest isomer listed (kcal/mol)
C#C[C@@]1(B(O)O)CCCCN1C(=O)OC,0.2
OCCOCCOB(O)c1ccccn1,0.0